**Acidities of CC(C)c1cccc(C(=O)OCCN)c1 (computed, isolated molecules, 298.15 K, ±3 kJ/mol)**

| ion formed | atom | deprotonation enthalpy (kJ/mol) |
| --- | --- | --- |
| CC(C)c1cccc(C(=O)OCC[NH-])c1 | N | 1631.4 |